Bond dissociation enthalpies (computed, isolated molecules, 298.15 K, ±0.019 eV)

NN=Cc1ccccc1:

bond,radicals formed,bond dissociation enthalpy (eV)
C-H,NN=Cc1cc[c]cc1 + [H],4.895
C-H,NN=Cc1[c]cccc1 + [H],4.894
C-H,NN=Cc1c[c]ccc1 + [H],4.879
C-C,[CH]=NN + [c]1ccccc1,4.729
C-H,NN=[C]c1ccccc1 + [H],4.422
N-H,[NH]N=Cc1ccccc1 + [H],3.735
N-N,[NH2] + [N]=Cc1ccccc1,2.760

NN=Cc1ccco1:

bond,radicals formed,bond dissociation enthalpy (eV)
C-H,NN=Cc1c[c]co1 + [H],5.206
C-H,NN=Cc1cc[c]o1 + [H],5.200
C-H,NN=Cc1[c]cco1 + [H],5.133
C-C,[CH]=NN + [c]1ccco1,5.074
C-H,NN=[C]c1ccco1 + [H],4.416
N-H,[NH]N=Cc1ccco1 + [H],3.642
N-N,[NH2] + [N]=Cc1ccco1,2.792

NN=Cc1cccs1:

bond,radicals formed,bond dissociation enthalpy (eV)
C-H,NN=Cc1cc[c]s1 + [H],5.094
C-H,NN=Cc1c[c]cs1 + [H],5.009
C-H,NN=Cc1[c]ccs1 + [H],4.979
C-C,[CH]=NN + [c]1cccs1,4.963
C-H,NN=[C]c1cccs1 + [H],4.392
N-H,[NH]N=Cc1cccs1 + [H],3.655
N-N,[NH2] + [N]=Cc1cccs1,2.790

NN=Cc1ccncc1:

bond,radicals formed,bond dissociation enthalpy (eV)
C-H,NN=Cc1[c]cncc1 + [H],4.914
C-C,[CH]=NN + [c]1ccncc1,4.707
C-H,NN=Cc1c[c]ncc1 + [H],4.651
C-H,NN=[C]c1ccncc1 + [H],4.437
N-H,[NH]N=Cc1ccncc1 + [H],3.797
N-N,[NH2] + [N]=Cc1ccncc1,2.817

C#CC=NO:

bond,radicals formed,bond dissociation enthalpy (eV)
C-H,[C]#CC=NO + [H],5.792
C-C,[C]#C + [CH]=NO,5.657
C-H,C#C[C]=NO + [H],4.367
O-H,C#CC=N[O] + [H],3.645
N-O,C#CC=[N] + [OH],2.788

C#CCC=NO:

bond,radicals formed,bond dissociation enthalpy (eV)
C-H,[C]#CCC=NO + [H],5.795
C-C,[C]#C + [CH2]C=NO,4.754
C-H,C#CC[C]=NO + [H],4.616
C-C,C#C[CH2] + [CH]=NO,3.689
O-H,C#CCC=N[O] + [H],3.681
C-H,C#C[CH]C=NO + [H],3.457
N-O,C#CCC=[N] + [OH],2.713

C=C(C)C=NO:

bond,radicals formed,bond dissociation enthalpy (eV)
C-H,[CH]=C(C)C=NO + [H],4.893
C-C,C=[C]C + [CH]=NO,4.743
C-H,C=C(C)[C]=NO + [H],4.533
C-C,C=[C]C=NO + [CH3],4.104
C-H,[CH2]C(=C)C=NO + [H],3.938
O-H,C=C(C)C=N[O] + [H],3.661
N-O,C=C(C)C=[N] + [OH],2.730

C=NO:

bond,radicals formed,bond dissociation enthalpy (eV)
C-H,[CH]=NO + [H],4.564
O-H,C=N[O] + [H],3.635
N-O,C=[N] + [OH],2.653